**Computed bond lengths and angles of COC(=O)C1C=CC=CC=C1 (gas phase, atoms numbered as in the SMILES, hydrogens last)**

bond,length (Å)
C1-O2,1.432
O2-C3,1.342
C3=O4,1.204
C3-C5,1.510
C5-C6,1.506
C6=C7,1.344
C7-C8,1.446
C8=C9,1.359
C9-C10,1.446
C10=C11,1.345
C11-C5,1.497

angle,value (degrees)
C1-O2-C3,114.4
O2-C3-O4,123.4
O2-C3-C5,110.7
O4-C3-C5,125.9
C3-C5-C6,111.6
C3-C5-C11,112.3
C6-C5-C11,108.2
C5-C6-C7,120.5
C6-C7-C8,124.8
C7-C8-C9,125.5
C8-C9-C10,125.6
C9-C10-C11,124.8
C10-C11-C5,120.6